# Geometry, calculated (isolated molecules, Å, at the energy minimum)

## C/N=C(/CF)CC(N)=O, C5H9FN2O

Rotational constants (GHz): 1.841, 1.501, 0.931

18
C5H9FN2O
H 0.024 -1.933 0.128
C 2.049 -0.435 -0.379
H 2.572 -1.170 0.235
C -0.342 -0.943 0.397
H -0.740 -0.980 1.407
H -1.926 -0.392 -2.499
O -2.568 -0.187 -0.095
H -0.305 -0.920 -2.166
N -1.231 -0.704 -1.846
C -1.497 -0.570 -0.524
F 1.712 -1.082 -1.574
N 0.836 1.232 0.768
C -0.307 1.774 1.480
H -0.732 2.570 0.869
H 0.053 2.230 2.400
C 0.803 0.049 0.307
H 2.699 0.402 -0.611
H -1.099 1.060 1.702

## C/N=C(\CF)CCOC, C6H12FNO

Rotational constants (GHz): 2.536, 0.887, 0.792

21
C6H12FNO
C 0.859 0.007 -0.692
H 2.169 -0.085 0.966
N 1.348 -1.075 -1.150
C -2.082 0.394 2.205
H 1.422 1.508 0.732
C 1.250 0.431 0.698
F 0.409 1.246 -2.675
H -1.850 0.719 3.224
C 0.175 0.069 1.705
C 0.953 -1.548 -2.465
H 0.466 0.390 2.711
H -0.317 1.806 -0.885
H -0.023 -1.191 -2.799
H -2.279 -0.682 2.217
O -1.028 0.706 1.324
H 0.033 -1.018 1.720
H -2.967 0.918 1.855
H 0.951 -2.635 -2.448
H -1.063 0.374 -1.609
H 1.694 -1.226 -3.195
C -0.119 0.892 -1.438